# Calculated geometry and vibrations (isolated molecules, Å, at the energy minimum)

## O=C=C/C=C\F, C4H3FO

9
O=C=C/C=C\F C4H3FO
C 0.8184 -1.3717 0.2820
H -0.1901 0.9821 1.2875
O -1.6268 2.4923 -1.0249
C -0.3578 0.7789 0.2409
H 1.2035 -2.2854 -0.1388
F 1.0900 -1.2334 1.5926
C 0.1388 -0.4381 -0.3775
H -0.0434 -0.6140 -1.4269
C -1.0326 1.6894 -0.4349

Harmonic vibrations (cm^-1): 89, 136, 234, 434, 513, 618, 628, 697, 740, 898, 1002, 1112, 1152, 1258, 1339, 1448, 1715, 2188, 3210, 3218, 3250
Zero-point energy: 37.0 kcal/mol
Entropy at 298.15 K (vibrations below 60 cm^-1 counted as 60): 324.1 J/(mol K)
Rotational constants (GHz): 18.359, 1.536, 1.417

## O=C=C/C=C/O, C4H4O2

10
O=C=C/C=C/O C4H4O2
H -0.5031 -1.2294 -0.1983
H -2.2300 -0.3451 -1.4746
C 1.7202 -0.8663 1.2674
C 1.0104 0.0782 0.6838
H -0.6199 1.8122 -0.6348
C -0.1874 -0.1973 -0.1026
O 2.3477 -1.6994 1.7835
C -0.8924 0.7689 -0.6979
H 1.3717 1.0872 0.8192
O -2.0172 0.5910 -1.4459

Harmonic vibrations (cm^-1): 94, 127, 255, 316, 397, 483, 485, 585, 656, 810, 936, 1082, 1119, 1151, 1230, 1339, 1356, 1450, 1717, 2183, 3162, 3203, 3211, 3829
Zero-point energy: 44.6 kcal/mol
Entropy at 298.15 K (vibrations below 60 cm^-1 counted as 60): 330.4 J/(mol K)
Rotational constants (GHz): 27.041, 1.335, 1.272

## O=C=C/C=C\O, C4H4O2

10
O=C=C/C=C\O C4H4O2
C -1.4674 -1.6903 0.5895
H 0.5566 -1.4158 0.5930
H -1.4232 0.8271 -0.3960
O -2.4133 -2.3351 0.7916
C -0.3942 -0.9593 0.3618
C 0.6272 1.1272 -0.4146
H 2.5312 1.2941 -0.3783
O 1.8776 0.6319 -0.1563
C -0.4609 0.3911 -0.1775
H 0.5662 2.1290 -0.8133

Harmonic vibrations (cm^-1): 85, 136, 215, 240, 447, 503, 621, 629, 675, 724, 896, 1015, 1106, 1142, 1243, 1291, 1346, 1469, 1730, 2180, 3198, 3212, 3224, 3888
Zero-point energy: 44.6 kcal/mol
Entropy at 298.15 K (vibrations below 60 cm^-1 counted as 60): 332.4 J/(mol K)
Rotational constants (GHz): 18.289, 1.564, 1.441

## O=C=C/C=C/S, C4H4OS

10
O=C=C/C=C/S C4H4OS
H -1.7714 -0.9872 2.0737
H 1.3343 -0.0546 1.5272
H 1.6717 0.6683 -0.9057
C -0.1862 -0.0653 0.0647
C 0.2970 -0.2621 1.2979
S -0.5909 -0.8517 2.6878
C 0.1381 0.6177 -2.2489
C 0.6261 0.4310 -1.0364
O -0.2914 0.7827 -3.3154
H -1.2273 -0.2789 -0.1449

Harmonic vibrations (cm^-1): 101, 109, 184, 240, 291, 372, 497, 587, 636, 789, 798, 942, 951, 1093, 1152, 1258, 1322, 1408, 1662, 2180, 2706, 3163, 3179, 3205
Zero-point energy: 41.2 kcal/mol
Entropy at 298.15 K (vibrations below 60 cm^-1 counted as 60): 346.4 J/(mol K)
Rotational constants (GHz): 21.316, 0.917, 0.879

## O=C=C/C=C\S, C4H4OS

10
O=C=C/C=C\S C4H4OS
O 2.8423 1.7673 1.0199
H -0.1751 1.0440 1.2605
H -2.8834 -1.4264 0.0126
H 1.2789 -0.5922 -0.9919
H -0.8569 -1.5166 -1.5400
C 1.8086 1.2776 0.8277
C 0.6283 0.7261 0.6109
S -2.2786 -0.2349 -0.0162
C -0.7785 -0.7842 -0.7513
C 0.4146 -0.2607 -0.4321

Harmonic vibrations (cm^-1): 83, 124, 140, 214, 391, 514, 538, 615, 634, 710, 764, 938, 954, 1064, 1136, 1238, 1326, 1417, 1650, 2182, 2710, 3178, 3198, 3210
Zero-point energy: 41.4 kcal/mol
Entropy at 298.15 K (vibrations below 60 cm^-1 counted as 60): 346.8 J/(mol K)
Rotational constants (GHz): 12.081, 1.146, 1.050